Proton affinities (calculated, isolated molecules, 298.15 K, machine-learned potential, ±0.02 eV)

**C=C(CCO)COC=CC#N**

| ion formed | atom | proton affinity (eV) |
| --- | --- | --- |
| C=C(CC[OH2+])COC=CC#N | O | 9.135 |
| C=C(CCO)COC=CC#[NH+] | N | 8.746 |

**C=C(CCO)COC=Cc1ccc(F)cc1**

| ion formed | atom | proton affinity (eV) |
| --- | --- | --- |
| C=C(CC[OH2+])COC=Cc1ccc(F)cc1 | O | 9.225 |
| C=C(CCO)C[OH+]C=Cc1ccc(F)cc1 | O | 9.074 |

**C=C(CCl)COC=CC=O**

| ion formed | atom | proton affinity (eV) |
| --- | --- | --- |
| C=C(CCl)COC=CC=[OH+] | O | 9.204 |
| C=C(CCl)C[OH+]C=CC=O | O | 7.918 |

**C=C(CCl)COC=CCO**

| ion formed | atom | proton affinity (eV) |
| --- | --- | --- |
| C=C(CCl)COC=CC[OH2+] | O | 8.915 |
| C=C(CCl)C[OH+]C=CCO | O | 8.533 |

**C=C(CF)COC=CN(C)C**

| ion formed | atom | proton affinity (eV) |
| --- | --- | --- |
| C=C(CF)COC=C[NH+](C)C | N | 10.139 |
| C=C(CF)C[OH+]C=CN(C)C | O | 8.991 |

**C=C(CN)COC=CBr**

| ion formed | atom | proton affinity (eV) |
| --- | --- | --- |
| C=C(C[NH3+])COC=CBr | N | 9.954 |

**C=C(CN)COC=CC(C)=O**

| ion formed | atom | proton affinity (eV) |
| --- | --- | --- |
| C=C(C[NH3+])COC=CC(C)=O | N | 10.318 |

**C=C(CN)COC=CC1CCC1**

| ion formed | atom | proton affinity (eV) |
| --- | --- | --- |
| C=C(C[NH3+])COC=CC1CCC1 | N | 9.874 |